# Isomers of C9H8N6O3 (computed, isolated molecules, 298.15 K, ±1.2 kJ/mol)

| isomer | relative enthalpy (kJ/mol) |
| --- | --- |
| O=[N+]([O-])c1cc(C(=C/c2c[nH]cn2)/C=N/O)n[nH]1 | 0.0 |
| O=[N+]([O-])c1cc(C(/C=N/O)=C\c2c[nH]cn2)n[nH]1 | 7.8 |
| O=[N+]([O-])c1cc(C(/C=N\O)=C/c2c[nH]cn2)n[nH]1 | 14.4 |
| O=[N+]([O-])c1cc(C(/C=N\O)=C\c2c[nH]cn2)n[nH]1 | 21.0 |